Isomers (computed, gas phase, 298.15 K)

C13H13FOS (±1.1 kJ/mol):

isomer	relative enthalpy (kJ/mol)
C=C[C@H](S/C=C/C(C)=O)c1ccc(F)cc1	0.0
C=C[C@H](S/C=C\C(C)=O)c1ccc(F)cc1	6.6

C4H6F3N (±0.8 kJ/mol):

isomer	relative enthalpy (kJ/mol)
FC[C@H]1N[C@@H]1C(F)F	0.0
FC[C@H]1N[C@H]1C(F)F	5.6

C19H28N2 (±4 kJ/mol):

isomer	relative enthalpy (kJ/mol)
c1ccc2c(c1)CC[C@H](CN[C@H]1CC[C@H]3NCCC[C@@H]31)C2	0.0
c1cc2c(c(CC[C@H]3C[C@@H]4CCN[C@H]4CCN3)c1)CCC2	13.9
CC(C)(C)[C@]1(/C=C/c2ccccc2)CN[C@@H]2CCNC[C@H]21	81.4
CN(C)[C@]1(CCc2ccccc2)CNC[C@]23CC[C@H]2C[C@H]31	263.1

C14H19N3O2 (±1.2 kJ/mol):

isomer	relative enthalpy (kJ/mol)
O=C(O[C@H]1CC[C@@H]2CCN[C@@H]2CC1)c1cccnn1	0.0
O=C(O[C@H]1CC[C@H]2CCN[C@H]2CC1)c1cccnn1	2.7
O=C(O[C@H]1CC[C@@H]2CCN[C@H]2CC1)c1cccnn1	3.6
O=C(O[C@H]1CC[C@H]2CCN[C@@H]2CC1)c1cccnn1	5.6

C9H11NO3 (±1 kJ/mol):

isomer	relative enthalpy (kJ/mol)
NCCOC(=O)/C=C/c1ccco1	0.0
NCCOC(=O)/C=C\c1ccco1	13.3

C10H15F3O2 (±1 kJ/mol):

isomer	relative enthalpy (kJ/mol)
C[C@H]([C@H]1CCCO1)C1(OC(F)(F)F)CC1	0.0
C[C@H]([C@@H]1CCCO1)C1(OC(F)(F)F)CC1	0.7